# Computed bond dissociation enthalpy by substituent (isolated molecules, 298.15 K, machine-learned potential, ±0.02 eV)

substituent,molecule,product,bond dissociation enthalpy (eV)
bromo,CC(CBr)CC#N,C[CH]CBr + [CH2]C#N,3.438
aminomethyl,CC(CC#N)CCN,C[CH]CCN + [CH2]C#N,3.594
ethynyl,C#CCC(C)CC#N,C#CC[CH]C + [CH2]C#N,3.640
cyano,CC(CC#N)CC#N,C[CH]CC#N + [CH2]C#N,3.611
phenyl,CC(CC#N)Cc1ccccc1,C[CH]Cc1ccccc1 + [CH2]C#N,3.659
vinyl,C=CCC(C)CC#N,C=CC[CH]C + [CH2]C#N,3.632
methylsulfonyl,CC(CC#N)CS(C)(=O)=O,C[CH]CS(C)(=O)=O + [CH2]C#N,3.502
chloro,CC(CCl)CC#N,C[CH]CCl + [CH2]C#N,3.529

substituent,molecule,product,bond dissociation enthalpy (eV)
4-pyridyl,CS(=O)(=O)CC(CC=O)c1ccncc1,[CH2]C(CS(C)(=O)=O)c1ccncc1 + [CH]=O,3.622
dimethylphosphino,CP(C)C(CC=O)CS(C)(=O)=O,[CH2]C(CS(C)(=O)=O)P(C)C + [CH]=O,3.581
propynyl,CC#CC(CC=O)CS(C)(=O)=O,[CH2]C(C#CC)CS(C)(=O)=O + [CH]=O,3.689
phenyl,CS(=O)(=O)CC(CC=O)c1ccccc1,[CH2]C(CS(C)(=O)=O)c1ccccc1 + [CH]=O,3.619
aminomethyl,CS(=O)(=O)CC(CN)CC=O,[CH2]C(CN)CS(C)(=O)=O + [CH]=O,3.690
bromo,CS(=O)(=O)CC(Br)CC=O,[CH2]C(Br)CS(C)(=O)=O + [CH]=O,3.558
hydroxy,CS(=O)(=O)CC(O)CC=O,[CH2]C(O)CS(C)(=O)=O + [CH]=O,3.729
methyl,CC(CC=O)CS(C)(=O)=O,[CH2]C(C)CS(C)(=O)=O + [CH]=O,3.707

substituent,molecule,product,bond dissociation enthalpy (eV)
nitro,O=Cc1ccc([N+](=O)[O-])nc1,O=Cc1[c]cc([N+](=O)[O-])nc1 + [H],4.956
trifluoromethyl,O=Cc1ccc(C(F)(F)F)nc1,O=Cc1[c]cc(C(F)(F)F)nc1 + [H],4.937
vinyl,C=Cc1ccc(C=O)cn1,C=Cc1c[c]c(C=O)cn1 + [H],4.909
bromo,O=Cc1ccc(Br)nc1,O=Cc1[c]cc(Br)nc1 + [H],4.932
dimethylamino,CN(C)c1ccc(C=O)cn1,CN(C)c1c[c]c(C=O)cn1 + [H],4.911
H,O=Cc1cccnc1 (3-formylpyridine),O=Cc1[c]ccnc1 + [H],4.910
aminomethyl,NCc1ccc(C=O)cn1,NCc1c[c]c(C=O)cn1 + [H],4.876
chloro,O=Cc1ccc(Cl)nc1,O=Cc1[c]cc(Cl)nc1 + [H],4.940